## Calculated isomers (gas phase, 298.15 K, ±0.2 kcal/mol)

### C7H9NO

| isomer | ΔH relative to the lowest isomer listed (kcal/mol) |
| --- | --- |
| C=CC[C@@H]1O[C@@H]1CC#N | 0.9 |
| C=CC[C@@H]1O[C@H]1CC#N | 0.0 |

### C11H16N4O3

| isomer | ΔH relative to the lowest isomer listed (kcal/mol) |
| --- | --- |
| C[C@@H]1CN[C@@](O)(N[C@@H](C(=O)O)c2ccnnc2)C1 | 1.7 |
| C[C@@H]1CN[C@](O)(N[C@@H](C(=O)O)c2ccnnc2)C1 | 1.3 |
| C[C@@H]1CN[C@@](O)(N[C@H](C(=O)O)c2ccnnc2)C1 | 0.3 |
| C[C@@H]1CN[C@](O)(N[C@H](C(=O)O)c2ccnnc2)C1 | 0.0 |

### C8H14OS

| isomer | ΔH relative to the lowest isomer listed (kcal/mol) |
| --- | --- |
| C1CC[C@@H]2OCS[C@H]2CC1 | 0.9 |
| C1CC[C@@H]2OCS[C@@H]2CC1 | 0.0 |